Conformers of C=CC(=O)OCCC(C)=O (calculated, isolated molecules, atoms numbered as in the SMILES, hydrogens last, machine-learned potential, ±0.004 eV):

conformer: shape, relative energy (eV)
1: C1-C2-C3-O4 0°; C2-C3-O5-C6 -179°; C3-O5-C6-C7 -78°; O5-C6-C7-C8 -175°; C6-C7-C8-C9 -175°, 0.000
2: C1-C2-C3-O4 0°; C2-C3-O5-C6 179°; C3-O5-C6-C7 78°; O5-C6-C7-C8 173°; C6-C7-C8-C9 172°, 0.000
3: C1-C2-C3-O4 1°; C2-C3-O5-C6 -178°; C3-O5-C6-C7 179°; O5-C6-C7-C8 -70°; C6-C7-C8-C9 162°, 0.022
4: C1-C2-C3-O4 -177°; C2-C3-O5-C6 -180°; C3-O5-C6-C7 80°; O5-C6-C7-C8 67°; C6-C7-C8-C9 -161°, 0.023
5: C1-C2-C3-O4 177°; C2-C3-O5-C6 178°; C3-O5-C6-C7 -80°; O5-C6-C7-C8 -67°; C6-C7-C8-C9 154°, 0.025